Bond strengths (computed, gas phase, 298.15 K, machine-learned potential, ±0.4 kcal/mol)

COC1COC1=O:

bond	radicals formed	bond dissociation enthalpy (kcal/mol)
C-O	methyl radical ([CH3]) + [O]C1COC1=O	82.7
C-O	methoxy radical (C[O]) + O=C1[CH]CO1	83.7
C-H	CO[C]1COC1=O + hydrogen atom ([H])	89.8
C-H	[CH2]OC1COC1=O + hydrogen atom ([H])	97.9
C-H	COC1[CH]OC1=O + hydrogen atom ([H])	102.3

CC(C#N)CC1CO1:

bond	radicals formed	bond dissociation enthalpy (kcal/mol)
C-C	C[CH]C#N + [CH2]C1CO1	79.4
C-C	methyl radical ([CH3]) + N#C[CH]CC1CO1	82.9
C-H	C[C](C#N)CC1CO1 + hydrogen atom ([H])	91.3
C-C	[CH2]C(C)C#N + [CH]1CO1	97.9
C-H	CC(C#N)[CH]C1CO1 + hydrogen atom ([H])	99.6
C-H	CC(C#N)C[C]1CO1 + hydrogen atom ([H])	103.1
C-H	[CH2]C(C#N)CC1CO1 + hydrogen atom ([H])	103.2
C-H	CC(C#N)CC1[CH]O1 + hydrogen atom ([H])	103.8
C-C	C[CH]CC1CO1 + [C]#N	119.9